Enthalpies of homolysis of NCN1CCC(S)CC1, calculated (isolated molecules, 298.15 K, ±0.5 kcal/mol)

bond: radicals formed; enthalpy of homolysis (kcal/mol)
C-H: NCN1C[CH]C(S)CC1 + hydrogen atom, [H]; 100.8
N-H: [NH]CN1CCC(S)CC1 + hydrogen atom, [H]; 100.8
C-H: NCN1CC[C](S)CC1 + hydrogen atom, [H]; 93.6
C-H: N[CH]N1CCC(S)CC1 + hydrogen atom, [H]; 92.3
C-H: NCN1[CH]CC(S)CC1 + hydrogen atom, [H]; 91.5
S-H: NCN1CCC([S])CC1 + hydrogen atom, [H]; 87.8
C-N: amino radical, [NH2] + [CH2]N1CCC(S)CC1; 80.6
C-N: [CH2]N + SC1CC[N]CC1; 77.2
C-S: NCN1CC[CH]CC1 + sulfanyl radical, [SH]; 75.2